Computed reaction enthalpies from bond strengths (isolated molecules, 298.15 K, bond dissociation enthalpies in kJ/mol, machine-learned potential, ±1.9 kJ/mol)

Nc1cncc(Cl)c1 + [H][H] (hydrogen) -> Nc1cccnc1 (3-aminopyridine) + Cl (hydrogen chloride)
Broken: C-Cl in Nc1cncc(Cl)c1 403, H-H in [H][H] (hydrogen) 435
Formed: C-H in Nc1cccnc1 (3-aminopyridine) 472, Cl-H in Cl (hydrogen chloride) 431
ΔH = 838 - 903 = -65 kJ/mol

O=CCCF + BrBr (bromine) -> O=C(Br)CCF + Br (hydrogen bromide)
Broken: C-H in O=CCCF 376, Br-Br in BrBr (bromine) 192
Formed: C-Br in O=C(Br)CCF 289, H-Br in Br (hydrogen bromide) 365
ΔH = 568 - 654 = -86 kJ/mol